Computed positions (Å), a relaxed molecule. Atoms in the order of the SMILES, hydrogens last

14
C3H7N3O
N 1.433 -1.631 0.792
C 0.443 -0.707 0.807
O 0.225 0.007 1.773
C -0.367 -0.624 -0.443
N -1.697 0.004 -0.338
C -0.615 0.731 -1.001
N 0.035 1.873 -0.456
H 2.061 -1.666 1.574
H 1.654 -2.144 -0.039
H -0.308 -1.475 -1.109
H -1.770 0.351 0.617
H -0.741 0.794 -2.073
H -0.501 2.707 -0.648
H 0.150 1.782 0.545

Bonds of each atom but hydrogen, with their lengths:
N1: C2 1.354, H8 1.004, H9 1.001
C2: N1 1.354, O3 1.221, C4 1.492
O3: C2 1.221
C4: C2 1.492, N5 1.475, C6 1.486, H10 1.082
N5: C4 1.475, C6 1.462, H11 1.019
C6: C4 1.486, N5 1.462, N7 1.423, H12 1.081
N7: C6 1.423, H13 1.010, H14 1.012

Double bond: C2=O3

SMILES: NC(=O)[C@H]1N[C@H]1N